Computed tautomers (isolated molecules, 298.15 K, ±0.2 to 0.9 kcal/mol):

| tautomer A | tautomer B | ΔH (A to B) (kcal/mol) | ΔG (A to B) (kcal/mol) |
| --- | --- | --- | --- |
| C=C(O)NCNc1nc(NC)c(=Nc2cnccn2)[nH]c1N | CNc1nc(NCNC(C)=O)c(N)nc1Nc1cnccn1 | -33.4 | -33.5 |
| CNc1nc(NCN=C(C)O)c(N)nc1N=c1cncc[nH]1 | CNc1nc(NCNC(C)=O)c(N)nc1Nc1cnccn1 | -21.7 | -20.4 |
| C=C(O)NCNc1nc(NC)c(N=c2cncc[nH]2)nc1N | CNc1nc(NCNC(C)=O)c(N)nc1Nc1cnccn1 | -31.9 | -32.5 |
| CNc1[nH]c(=NCNC(C)=O)c(N)nc1Nc1cnccn1 | CNc1nc(NCNC(C)=O)c(N)nc1Nc1cnccn1 | -13.0 | -12.8 |
| COCN=O | COC=NO | -20.6 | -20.5 |
| N#CCC(=N)OC=CO | N#CCC(=N)OCC=O | -6.8 | -6.7 |
| CN(C)C1C=C(O)C(O)CC1 | CN(C)C1CCC(=O)C(O)C1 | -11.7 | -11.4 |
| CN(C)C1CCC(O)C(=O)C1 | CN(C)C1CCC(=O)C(O)C1 | -0.3 | 0.0 |
| CN(C)C1CC=C(O)C(O)C1 | CN(C)C1CCC(=O)C(O)C1 | -12.3 | -12.2 |
| CN(C)C1CCC(O)=C(O)C1 | CN(C)C1CCC(=O)C(O)C1 | -10.0 | -9.4 |
| CCCOC(=O)OC=C(C)O | CCCOC(=O)OCC(C)=O | -8.6 | -8.5 |
| C=C(O)COC(=O)OCCC | CCCOC(=O)OCC(C)=O | -9.5 | -10.4 |
| CCCC(CO)=C(O)NCc1ccccc1 | CCCC(CO)C(=O)NCc1ccccc1 | -26.2 | -26.4 |
| CCCC(CO)C(O)=NCc1ccccc1 | CCCC(CO)C(=O)NCc1ccccc1 | -15.5 | -15.8 |